Heart of single atoms of Mg and O, Mg10O10, computed

Start (Å):
O -0.10 2.15 0.02
Mg 0.85 3.58 0.00
O 2.41 4.48 0.07
Mg 4.32 4.26 -0.03
O 5.65 3.23 -0.04
Mg 6.17 1.49 -0.01
O 5.56 -0.21 -0.09
Mg 4.38 -1.79 0.06
O 2.96 -3.12 0.04
Mg 1.57 -4.24 0.05
O 0.34 -5.73 -0.21
Mg -1.72 -4.28 -0.00
O -3.05 -3.02 -0.06
Mg -4.54 -1.83 -0.03
O -5.57 -0.28 0.05
Mg -6.28 1.53 0.01
O -5.59 3.20 -0.02
Mg -4.25 4.28 -0.04
O -2.40 4.54 0.01
Mg -0.89 3.70 -0.00

Relaxed: Mg10O10
Energy released: 256 kcal/mol, ±2%


Heart of single atoms of O and P, P10O10

Start (Å):
O (0.03, 1.78, -0.08); P (0.77, 3.23, 0.03); O (2.11, 4.05, -0.05); P (3.85, 3.90, -0.02); O (5.05, 2.83, -0.02); P (5.51, 1.24, 0.04); O (5.03, -0.31, -0.12); P (3.93, -1.58, -0.04); O (2.70, -2.66, 0.01); P (1.53, -3.88, -0.01); O (0.33, -5.11, -0.05); P (-1.56, -3.88, 0.11); O (-2.68, -2.83, -0.03); P (-3.90, -1.48, 0.02); O (-4.97, -0.25, 0.04); P (-5.53, 1.28, -0.05); O (-4.95, 2.98, -0.01); P (-3.88, 3.93, 0.04); O (-2.09, 4.13, 0.02); P (-0.68, 3.13, -0.00)

Relaxed: P8O7 and P2O3
Energy released: 33.2 eV, ±2%

Relaxed positions (Å):
O -0.01 -0.26 1.43
P 1.48 0.38 1.03
O 1.83 5.04 0.83
P 1.48 4.56 -0.51
O 2.43 3.21 -0.82
P 3.85 2.71 -0.28
O 3.79 1.26 -0.08
P 2.02 -0.64 -0.69
O 0.64 -1.65 -0.80
P 0.49 -3.18 -1.08
O 1.37 -3.81 -2.06
P -0.96 -4.07 0.06
O -1.39 -2.75 1.01
P -2.47 -1.66 0.44
O -3.81 0.63 -0.28
P -4.06 2.08 -0.40
O -2.89 2.91 0.27
P -1.40 2.64 1.03
O -0.37 3.01 0.03
P -1.43 0.10 0.72

Heated to 2200 K, 1.5 ps at each temperature: P3O3, 2 P2O3 and P3O


Heart of single atoms of O and Si, Si9O11

Start (Å):
Si (0.04, 1.73, -0.01); O (0.77, 3.22, -0.21); Si (2.17, 3.96, 0.06); O (3.79, 3.88, -0.02); O (5.13, 2.90, -0.00); Si (5.32, 1.24, -0.11); O (5.06, -0.32, -0.15); Si (3.78, -1.62, 0.07); O (2.75, -2.58, 0.08); O (1.44, -3.76, -0.01); Si (0.31, -5.16, -0.07); Si (-1.40, -3.75, 0.09); O (-2.70, -2.67, 0.06); Si (-3.88, -1.50, -0.01); O (-4.98, -0.26, -0.11); Si (-5.39, 1.23, 0.02); O (-4.97, 2.75, -0.07); Si (-3.83, 3.93, 0.00); O (-2.19, 3.89, -0.08); O (-0.84, 3.29, -0.07)

Relaxed: Si9O11
Energy released: 2782 kJ/mol, ±2%

Relaxed positions (Å):
Si -0.22 0.28 -0.01
O 1.33 0.56 -0.43
Si 2.90 0.37 -0.31
O 3.85 0.76 -1.61
O 3.77 1.42 0.65
Si 5.00 1.25 -0.49
O 5.79 -0.13 -0.05
Si 4.97 -1.54 0.34
O 3.36 -1.13 0.15
O -1.35 -1.72 1.65
Si -1.51 -1.76 -0.07
Si -1.20 -0.15 2.21
O -2.71 0.53 1.71
Si -3.01 0.10 0.18
O -4.56 0.44 -0.23
Si -5.56 1.68 -0.62
O -4.45 2.90 -0.94
Si -2.88 3.26 -1.08
O -2.32 1.61 -0.76
O -0.85 1.67 -0.84


Spring of single atoms of H and N, H12N12

Start (Å):
H (1.13, 0.82, 0.23); N (0.23, 1.27, 0.40); H (-0.49, 1.28, 0.48); N (-1.10, 0.74, 0.74); H (-1.40, -0.04, 0.83); N (-1.06, -0.98, 1.14); H (-0.25, -1.21, 1.32); N (0.50, -1.34, 1.43); H (1.19, -0.60, 1.78); N (1.47, 0.30, 1.81); H (0.81, 1.05, 2.04); N (0.02, 1.41, 2.20); H (-0.65, 1.06, 2.47); N (-1.22, 0.50, 2.68); H (-1.35, -0.34, 2.71); N (-0.81, -1.09, 2.89); H (0.08, -1.45, 3.11); N (0.85, -1.16, 3.24); H (1.38, -0.33, 3.44); N (1.24, 0.58, 3.63); H (0.65, 1.20, 3.85); N (-0.05, 1.36, 3.99); H (-0.90, 1.20, 4.18); N (-1.34, 0.23, 4.43)

Relaxed: 2 H3N2, 3 H2N2 and N2 (nitrogen)
Energy released: 10162 kJ/mol, ±2%


Star of single atoms of Br and K, K10Br10

Start (Å):
K (-1.05, 8.75, 0.03); Br (-2.09, 5.45, 0.03); K (-3.14, 2.09, -0.05); Br (-4.24, -1.27, 0.04); K (-5.37, -4.40, -0.10); Br (-6.44, -7.79, 0.04); K (-3.09, -6.99, -0.09); Br (-0.39, -4.82, -0.04); K (2.54, -2.93, -0.05); Br (5.26, -0.78, 0.05); K (8.04, 1.21, 0.06); Br (10.89, 3.35, -0.00); K (5.25, 3.73, -0.13); Br (1.71, 3.64, -0.00); K (-5.16, 3.66, 0.06); Br (-8.68, 3.73, -0.00); K (-7.99, 1.22, -0.02); Br (3.05, -6.89, 0.10); K (5.89, -8.84, 0.03); Br (5.39, -4.49, 0.04)

Relaxed: K10Br10
Energy released: 400 kcal/mol, ±2%

Heated to 2200 K, 1.5 ps at each temperature: K9Br9 and KBr


Star of single atoms of Si, Si21

Start (Å):
Si (0.05, 7.84, 0.07); Si (-0.60, 5.80, -0.12); Si (-1.39, 3.60, 0.03); Si (-2.03, 1.42, 0.01); Si (-2.87, -0.77, 0.07); Si (-3.50, -2.83, -0.08); Si (-4.34, -5.12, 0.07); Si (-2.15, -4.44, -0.01); Si (-0.23, -3.18, 0.03); Si (1.72, -1.83, 0.05); Si (3.53, -0.56, -0.03); Si (5.35, 0.91, -0.01); Si (7.19, 2.15, -0.02); Si (3.42, 2.49, -0.02); Si (1.05, 2.38, -0.01); Si (-3.43, 2.41, -0.08); Si (-5.75, 2.41, -0.03); Si (-5.40, 0.84, 0.06); Si (2.18, -4.48, 0.05); Si (3.87, -5.93, -0.01); Si (3.51, -2.83, -0.09)

Relaxed: Si21
Energy released: 667 kcal/mol, ±2%